Calculated reaction enthalpies from bond strengths (isolated molecules, 298.15 K, bond dissociation enthalpies in kcal/mol, machine-learned potential, ±0.5 kcal/mol)

COOCC(=O)OC + Cl -> COC(=O)CCl + COO; broken C-O in COOCC(=O)OC 63.0, Cl-H in Cl 103.0; formed C-Cl in COC(=O)CCl 76.2, O-H in COO 85.4; ΔH 166.0 - 161.6 = 4.4 kcal/mol